Calculated positions (Å), a relaxed molecule. Atoms in the order of the SMILES, hydrogens last

31
C11H18O2
C -3.22 -1.56 -0.02
C -2.69 -0.20 0.43
C -2.49 -0.20 1.94
C -3.71 0.88 0.06
C -1.41 0.09 -0.31
C -0.21 0.32 0.21
C 1.00 0.60 -0.58
C 2.04 1.56 -0.05
C 2.34 0.10 -0.10
C 3.33 -0.42 -1.10
C 4.74 -0.39 -0.59
O 5.08 -0.23 0.55
O 5.63 -0.60 -1.59
H -2.52 -2.35 0.26
H -3.36 -1.59 -1.10
H -4.18 -1.77 0.46
H -1.78 -0.97 2.25
H -2.13 0.76 2.30
H -3.44 -0.40 2.44
H -4.67 0.67 0.53
H -3.37 1.87 0.37
H -3.87 0.90 -1.02
H -1.51 0.10 -1.40
H -0.07 0.32 1.29
H 0.86 0.60 -1.65
H 1.85 2.01 0.91
H 2.53 2.21 -0.76
H 2.34 -0.42 0.85
H 3.29 0.16 -2.03
H 3.11 -1.45 -1.38
H 6.50 -0.60 -1.17

Bonds of each atom but hydrogen, with their lengths:
C1: C2 1.53, H14 1.09, H15 1.09, H16 1.09
C2: C1 1.53, C3 1.52, C4 1.53, C5 1.51
C3: C2 1.52, H17 1.09, H18 1.09, H19 1.09
C4: C2 1.53, H20 1.09, H21 1.09, H22 1.09
C5: C2 1.51, C6 1.33, H23 1.09
C6: C5 1.33, C7 1.47, H24 1.09
C7: C6 1.47, C8 1.51, C9 1.51, H25 1.08
C8: C7 1.51, C9 1.49, H26 1.08, H27 1.08
C9: C7 1.51, C8 1.49, C10 1.50, H28 1.08
C10: C9 1.50, C11 1.50, H29 1.10, H30 1.09
C11: C10 1.50, O12 1.20, O13 1.36
O12: C11 1.20
O13: C11 1.36, H31 0.97

Double bonds: C5=C6, C11=O12

SMILES: CC(C)(C)/C=C/[C@H]1C[C@@H]1CC(=O)O